## Calculated conformers (gas phase, atoms numbered as in the SMILES, hydrogens last, ±0.004 eV)

### COCNC(=O)NCC(=O)OC

| conformer | shape | relative energy (eV) |
| --- | --- | --- |
| 1 | C1-O2-C3-N4 70°; O2-C3-N4-C5 -95°; C3-N4-C5-O6 -15°; N4-C5-N7-C8 -166°; C5-N7-C8-C9 69° | 0.000 |
| 2 | C1-O2-C3-N4 -71°; O2-C3-N4-C5 95°; C3-N4-C5-O6 10°; N4-C5-N7-C8 -169°; C5-N7-C8-C9 158° | 0.003 |
| 3 | C1-O2-C3-N4 65°; O2-C3-N4-C5 72°; C3-N4-C5-O6 164°; N4-C5-N7-C8 -173°; C5-N7-C8-C9 156°; hydrogen bond N7-H···O2 2.20 Å | 0.012 |
| 4 | C1-O2-C3-N4 70°; O2-C3-N4-C5 -97°; C3-N4-C5-O6 -10°; N4-C5-N7-C8 -172°; C5-N7-C8-C9 154° | 0.019 |
| 5 | C1-O2-C3-N4 -66°; O2-C3-N4-C5 -79°; C3-N4-C5-O6 -147°; N4-C5-N7-C8 -158°; C5-N7-C8-C9 74°; hydrogen bond N7-H···O2 2.15 Å | 0.026 |

### CN([C@@H]1CCSC1)[C@@H]1COCS[C@@]1(C=O)/C=N/O

| conformer | shape | relative energy (eV) |
| --- | --- | --- |
| 1 | C1-N2-C3-C4 55°; C1-N2-C8-C9 28°; S12-C13-C14-O15 -100°; S12-C13-C16-N17 -125°; C16-N17-O18-H36 -179°; N2 on C8 equatorial; C14 on C13 axial; C16 on C13 equatorial | 0.000 |
| 2 | C1-N2-C3-C4 150°; C1-N2-C8-C9 42°; S12-C13-C14-O15 -99°; S12-C13-C16-N17 -122°; C16-N17-O18-H36 180°; N2 on C8 equatorial; C14 on C13 axial; C16 on C13 equatorial | 0.007 |
| 3 | C1-N2-C3-C4 -60°; C1-N2-C8-C9 78°; S12-C13-C14-O15 -94°; S12-C13-C16-N17 48°; C16-N17-O18-H36 -179°; N2 on C8 equatorial; C14 on C13 axial; C16 on C13 equatorial | 0.085 |

### CN([C@@H]1CCSC1)[C@H]1COCS[C@@]1(C=O)/C=N\O

| conformer | shape | relative energy (eV) |
| --- | --- | --- |
| 1 | C1-N2-C3-C4 76°; C1-N2-C8-C9 85°; S12-C13-C14-O15 -102°; S12-C13-C16-N17 -157°; C16-N17-O18-H36 175°; N2 on C8 axial; C14 on C13 axial; C16 on C13 equatorial | 0.000 |
| 2 | C1-N2-C3-C4 -157°; C1-N2-C8-C9 -36°; S12-C13-C14-O15 -103°; S12-C13-C16-N17 -152°; C16-N17-O18-H36 175°; N2 on C8 axial; C14 on C13 axial; C16 on C13 equatorial | 0.004 |
| 3 | C1-N2-C3-C4 -52°; C1-N2-C8-C9 -46°; S12-C13-C14-O15 -160°; S12-C13-C16-N17 -79°; C16-N17-O18-H36 -178°; N2 on C8 axial; C14 on C13 axial; C16 on C13 equatorial | 0.133 |
| 4 | C1-N2-C3-C4 59°; C1-N2-C8-C9 -32°; S12-C13-C14-O15 113°; S12-C13-C16-N17 58°; C16-N17-O18-H36 -176°; N2 on C8 equatorial; C14 on C13 axial; C16 on C13 axial | 0.253 |
| 5 | C1-N2-C3-C4 176°; C1-N2-C8-C9 -68°; S12-C13-C14-O15 -123°; S12-C13-C16-N17 -52°; C16-N17-O18-H36 177°; N2 on C8 axial; C14 on C13 axial; C16 on C13 equatorial | 0.256 |